Deprotonation enthalpies of C=Cc1cc(CO)on1, calculated (isolated molecules, 298.15 K, ±2 kJ/mol):

| ion formed | atom | deprotonation enthalpy (kJ/mol) |
| --- | --- | --- |
| C=Cc1cc(C[O-])on1 | O | 1511.1 |